Conformers, calculated (gas phase, atoms numbered as in the SMILES, hydrogens last, from a machine-learned potential, ±0.4 kJ/mol)

C#C[C@H]1C[C@H](/C=N/c2ccc(OC)cc2C)CC[C@H]1P(C)C

conformer,shape,relative energy (kJ/mol)
1,C4-C5-C6-N7 -120°; C6-N7-C8-C9 -47°; C10-C11-O12-C13 1°; C18-C19-P20-C21 -179°; C2 on C3 axial; C6 on C5 equatorial; P20 on C19 equatorial,0.0
2,C4-C5-C6-N7 -122°; C6-N7-C8-C9 45°; C10-C11-O12-C13 179°; C18-C19-P20-C21 -79°; C2 on C3 axial; C6 on C5 equatorial; P20 on C19 equatorial,0.8
3,C4-C5-C6-N7 -4°; C6-N7-C8-C9 -47°; C10-C11-O12-C13 0°; C18-C19-P20-C21 -70°; C2 on C3 axial; C6 on C5 equatorial; P20 on C19 equatorial,1.0
4,C4-C5-C6-N7 -122°; C6-N7-C8-C9 45°; C10-C11-O12-C13 179°; C18-C19-P20-C21 31°; C2 on C3 axial; C6 on C5 equatorial; P20 on C19 equatorial,1.9
5,C4-C5-C6-N7 117°; C6-N7-C8-C9 -46°; C10-C11-O12-C13 -180°; C18-C19-P20-C21 31°; C2 on C3 axial; C6 on C5 equatorial; P20 on C19 equatorial,3.8

C#C[C@H]1C[C@H](/C=N/c2ccc(OC)cc2C)CC[C@@H]1P(C)C

conformer,shape,relative energy (kJ/mol)
1,C4-C5-C6-N7 125°; C6-N7-C8-C9 49°; C10-C11-O12-C13 -1°; C18-C19-P20-C21 163°; C2 on C3 axial; C6 on C5 equatorial; P20 on C19 axial,0.0
2,C4-C5-C6-N7 5°; C6-N7-C8-C9 -43°; C10-C11-O12-C13 -180°; C18-C19-P20-C21 35°; C2 on C3 equatorial; C6 on C5 axial; P20 on C19 equatorial,1.4
3,C4-C5-C6-N7 -130°; C6-N7-C8-C9 48°; C10-C11-O12-C13 0°; C18-C19-P20-C21 -97°; C2 on C3 equatorial; C6 on C5 axial; P20 on C19 equatorial,3.9
4,C4-C5-C6-N7 130°; C6-N7-C8-C9 -45°; C10-C11-O12-C13 2°; C18-C19-P20-C21 150°; C2 on C3 equatorial; C6 on C5 axial; P20 on C19 equatorial,8.8
5,C4-C5-C6-N7 -134°; C6-N7-C8-C9 -103°; C10-C11-O12-C13 179°; C18-C19-P20-C21 148°; C2 on C3 equatorial; C6 on C5 axial; P20 on C19 equatorial,10.2

C#C[C@H]1C[C@H](/C=N\c2ccc(OC)cc2C)CC[C@H]1P(C)C

conformer,shape,relative energy (kJ/mol)
1,C4-C5-C6-N7 116°; C6-N7-C8-C9 -75°; C10-C11-O12-C13 -179°; C18-C19-P20-C21 -69°; C2 on C3 axial; C6 on C5 equatorial; P20 on C19 equatorial,0.0
2,C4-C5-C6-N7 97°; C6-N7-C8-C9 -95°; C10-C11-O12-C13 -180°; C18-C19-P20-C21 -70°; C2 on C3 axial; C6 on C5 equatorial; P20 on C19 equatorial,0.5
3,C4-C5-C6-N7 136°; C6-N7-C8-C9 -74°; C10-C11-O12-C13 -179°; C18-C19-P20-C21 -145°; C2 on C3 equatorial; C6 on C5 axial; P20 on C19 axial,16.5
4,C4-C5-C6-N7 -94°; C6-N7-C8-C9 78°; C10-C11-O12-C13 179°; C18-C19-P20-C21 57°; C2 on C3 axial; C6 on C5 equatorial; P20 on C19 equatorial,16.7
5,C4-C5-C6-N7 129°; C6-N7-C8-C9 86°; C10-C11-O12-C13 180°; C18-C19-P20-C21 -50°,27.9

Cl[C@H]1CC[C@H]2[C@H]3COCC[C@@H]3C[C@@]12Br

conformer,shape,relative energy (kJ/mol)
1,C5 on C6 equatorial; C12 on C11 equatorial,0.0
2,C5 on C6 equatorial; C12 on C11 equatorial,4.9
3,differs in other angles,21.4
4,differs in other angles,25.1

Cl[C@H]1CC[C@H]2[C@@H]3COCC[C@@H]3C[C@]12Br

conformer,shape,relative energy (kJ/mol)
1,C5 on C6 axial; C12 on C11 equatorial,0.0
2,differs in other angles,4.6
3,differs in other angles,6.4
4,differs in other angles,15.0

COc1cccc(O[C@](NO)(N2CCCCCCC2)S(N)(=O)=O)c1

conformer,shape,relative energy (kJ/mol)
1,C1-O2-C3-C4 -178°; C6-C7-O8-C9 -132°; C7-O8-C9-N10 38°; O8-C9-N10-O11 -95°; C9-N10-O11-H32 109°; hydrogen bond N10-H···O23 2.16 Å,0.0
2,C1-O2-C3-C4 177°; C6-C7-O8-C9 -92°; C7-O8-C9-N10 35°; O8-C9-N10-O11 -79°; C9-N10-O11-H32 107°,6.3
3,C1-O2-C3-C4 179°; C6-C7-O8-C9 -57°; C7-O8-C9-N10 0°; O8-C9-N10-O11 -74°; C9-N10-O11-H32 112°,11.0
4,C1-O2-C3-C4 0°; C6-C7-O8-C9 87°; C7-O8-C9-N10 -45°; O8-C9-N10-O11 167°; C9-N10-O11-H32 -82°; hydrogen bond O11-H···O22 2.01 Å,14.4
5,C1-O2-C3-C4 -93°; C6-C7-O8-C9 -104°; C7-O8-C9-N10 -49°; O8-C9-N10-O11 163°; C9-N10-O11-H32 77°,15.6